Calculated conformers (gas phase, atoms numbered as in the SMILES, hydrogens last, from a machine-learned potential, ±0.004 eV)

**Cc1ccc(C[C@@H](CN)c2ccco2)cc1**

conformer: shape | relative energy (eV)
1: C4-C5-C6-C7 88°; C5-C6-C7-C8 175°; C6-C7-C8-N9 -178°; C7-C8-N9-H27 -59°; C6-C7-C10-C11 115° | 0.000
2: C4-C5-C6-C7 -84°; C5-C6-C7-C8 177°; C6-C7-C8-N9 -173°; C7-C8-N9-H27 -179°; C6-C7-C10-C11 120° | 0.001
3: C4-C5-C6-C7 97°; C5-C6-C7-C8 -60°; C6-C7-C8-N9 -60°; C7-C8-N9-H27 172°; C6-C7-C10-C11 -115° | 0.017
4: C4-C5-C6-C7 68°; C5-C6-C7-C8 62°; C6-C7-C8-N9 -174°; C7-C8-N9-H27 177°; C6-C7-C10-C11 122° | 0.031
5: C4-C5-C6-C7 -88°; C5-C6-C7-C8 172°; C6-C7-C8-N9 -65°; C7-C8-N9-H27 169°; C6-C7-C10-C11 117° | 0.034

**N#C[C@@H](CN)CB(O)O**

1: C2-C3-C4-N5 65°; C3-C4-N5-H13 -80°; C2-C3-C6-B7 -60°; C3-C6-B7-O8 60°; C6-B7-O8-H17 -10° | 0.000
2: C2-C3-C4-N5 176°; C3-C4-N5-H13 -169°; C2-C3-C6-B7 168°; C3-C6-B7-O8 144°; C6-B7-O8-H17 -9° | 0.033
3: C2-C3-C4-N5 72°; C3-C4-N5-H13 150°; C2-C3-C6-B7 -74°; C3-C6-B7-O8 87°; C6-B7-O8-H17 -19° | 0.065
4: C2-C3-C4-N5 172°; C3-C4-N5-H13 177°; C2-C3-C6-B7 -77°; C3-C6-B7-O8 108°; C6-B7-O8-H17 -3°; hydrogen bond O9-H···N5 2.00 Å | 0.113
5: C2-C3-C4-N5 -178°; C3-C4-N5-H13 157°; C2-C3-C6-B7 -63°; C3-C6-B7-O8 44°; C6-B7-O8-H17 2° | 0.191

**N#C[C@@H](CN)CC(F)(F)F**

1: C2-C3-C4-N5 64°; C3-C4-N5-H14 -71°; C2-C3-C6-C7 76°; C3-C6-C7-F8 60° | 0.000
2: C2-C3-C4-N5 64°; C3-C4-N5-H14 -56°; C2-C3-C6-C7 177°; C3-C6-C7-F8 72° | 0.016
3: C2-C3-C4-N5 -58°; C3-C4-N5-H14 -170°; C2-C3-C6-C7 169°; C3-C6-C7-F8 -170° | 0.017
4: C2-C3-C4-N5 -56°; C3-C4-N5-H14 61°; C2-C3-C6-C7 73°; C3-C6-C7-F8 177° | 0.023
5: C2-C3-C4-N5 -59°; C3-C4-N5-H14 -172°; C2-C3-C6-C7 74°; C3-C6-C7-F8 -62° | 0.030

**N#C[C@@H](CN)CC=O**

1: C2-C3-C4-N5 62°; C3-C4-N5-H12 167°; C2-C3-C6-C7 164°; C3-C6-C7-O8 -4° | 0.000
2: C2-C3-C4-N5 -59°; C3-C4-N5-H12 58°; C2-C3-C6-C7 162°; C3-C6-C7-O8 -6° | 0.041
3: C2-C3-C4-N5 63°; C3-C4-N5-H12 -71°; C2-C3-C6-C7 70°; C3-C6-C7-O8 6° | 0.059
4: C2-C3-C4-N5 57°; C3-C4-N5-H12 -56°; C2-C3-C6-C7 165°; C3-C6-C7-O8 -5° | 0.068
5: C2-C3-C4-N5 -60°; C3-C4-N5-H12 68°; C2-C3-C6-C7 69°; C3-C6-C7-O8 6° | 0.092

**N#C[C@@H](CN)COC(F)(F)F**

1: C2-C3-C4-N5 60°; C3-C4-N5-H15 -76°; C2-C3-C6-O7 173°; C3-C6-O7-C8 176°; C6-O7-C8-F9 60° | 0.000
2: C2-C3-C4-N5 -61°; C3-C4-N5-H15 -169°; C2-C3-C6-O7 174°; C3-C6-O7-C8 179°; C6-O7-C8-F9 179° | 0.038
3: C2-C3-C4-N5 178°; C3-C4-N5-H15 -89°; C2-C3-C6-O7 -70°; C3-C6-O7-C8 -180°; C6-O7-C8-F9 179° | 0.048
4: C2-C3-C4-N5 -62°; C3-C4-N5-H15 73°; C2-C3-C6-O7 178°; C3-C6-O7-C8 -102°; C6-O7-C8-F9 176° | 0.061
5: C2-C3-C4-N5 -59°; C3-C4-N5-H15 59°; C2-C3-C6-O7 178°; C3-C6-O7-C8 -101°; C6-O7-C8-F9 57° | 0.069

**N#CC[C@@H](CN)C(F)F**

1: C2-C3-C4-C5 65°; C3-C4-C5-N6 -173°; C4-C5-N6-H15 77°; C3-C4-C7-F8 -56° | 0.000
2: C2-C3-C4-C5 53°; C3-C4-C5-N6 54°; C4-C5-N6-H15 153°; C3-C4-C7-F8 56° | 0.006
3: C2-C3-C4-C5 62°; C3-C4-C5-N6 50°; C4-C5-N6-H15 -167°; C3-C4-C7-F8 -59° | 0.037
4: C2-C3-C4-C5 60°; C3-C4-C5-N6 177°; C4-C5-N6-H15 -94°; C3-C4-C7-F8 -62° | 0.041
5: C2-C3-C4-C5 178°; C3-C4-C5-N6 -60°; C4-C5-N6-H15 94°; C3-C4-C7-F8 -180° | 0.084